Enthalpies of isomers (calculated, gas phase, 298.15 K):

**C17H19N3O2S (±1.4 kJ/mol)**

| isomer | relative enthalpy (kJ/mol) |
| --- | --- |
| N[C@H](O)c1ccc([C@H](O)[C@H]2Cc3ccccc32)nc1S[C@H]1CN1 | 0 |
| N[C@H](O)c1ccc([C@@H](O)[C@H]2Cc3ccccc32)nc1S[C@@H]1CN1 | 1 |
| N[C@H](O)c1ccc([C@@H](O)[C@@H]2Cc3ccccc32)nc1S[C@H]1CN1 | 7 |
| N[C@H](O)c1ccc([C@H](O)[C@H]2Cc3ccccc32)nc1S[C@@H]1CN1 | 11 |

**C12H15NO2 (±1 kJ/mol)**

| isomer | relative enthalpy (kJ/mol) |
| --- | --- |
| CC(=O)OC/N=C/CCc1ccccc1 | 0 |
| CC(=O)OC/N=C\CCc1ccccc1 | 19 |

**C6H9NO2 (±0.8 kJ/mol)**

| isomer | relative enthalpy (kJ/mol) |
| --- | --- |
| CCCC(=O)/N=C/C=O | 0 |
| CCCC(=O)/N=C\C=O | 10 |

**C4H5N7O2S (±3 kJ/mol)**

| isomer | relative enthalpy (kJ/mol) |
| --- | --- |
| O=S(=O)(Nc1nnc[nH]1)c1nnc[nH]1 | 0 |
| O=S(=O)(Nc1cnn[nH]1)c1cn[nH]n1 | 97 |

**C10H10F3NO2 (±3 kJ/mol)**

| isomer | relative enthalpy (kJ/mol) |
| --- | --- |
| CC(=O)O[C@H](CC(F)(F)F)c1ccncc1 | 0 |
| COC(=O)c1cccc(NCC(F)(F)F)c1 | 11 |
| CC(=O)Oc1cccc(NCC(F)(F)F)c1 | 13 |
| CC(=O)Nc1cccc(OCC(F)(F)F)c1 | 16 |
| N[C@H](C(=O)OCC(F)(F)F)c1ccccc1 | 20 |
| CN(C)c1cc(C(=O)O)ccc1C(F)(F)F | 20 |
| CO[C@H](NC(=O)c1ccccc1)C(F)(F)F | 29 |
| COCC(=O)Nc1cccc(C(F)(F)F)c1 | 34 |
| O=CN(COc1ccccc1)CC(F)(F)F | 53 |
| COc1ccc(/C=N/COC(F)(F)F)cc1 | 115 |
| Cc1ccc(C[C@H](N=O)OC(F)(F)F)cc1 | 241 |
| CC(C)c1ccc(C(F)(F)F)c([N+](=O)[O-])c1 | 293 |

**C16H24N4OS2 (±1.4 kJ/mol)**

| isomer | relative enthalpy (kJ/mol) |
| --- | --- |
| CC(=O)Nc1[nH]ccc1C[C@H]1C[C@H]2NC[C@@H]3SCC[C@]23S[C@H]1N | 0 |
| CC(=O)Nc1[nH]ccc1C[C@H]1C[C@H]2NC[C@H]3SCC[C@]23S[C@@H]1N | 44 |
| CC(=O)Nc1[nH]ccc1C[C@H]1C[C@H]2NC[C@H]3SCC[C@]23S[C@H]1N | 51 |
| CC(=O)Nc1[nH]ccc1C[C@H]1C[C@H]2NC[C@@H]3SCC[C@@]23S[C@@H]1N | 134 |

**C16H24N2O5S (±4 kJ/mol)**

| isomer | relative enthalpy (kJ/mol) |
| --- | --- |
| Cc1ccc(S(=O)(=O)N[C@H]2CC[C@@H](C)[C@]3(NO)OCOC[C@H]23)cc1 | 0 |
| CCO[C@](C=O)(CN)S[C@@H]1C[C@H](Oc2ccccc2O)N1CCO | 39 |

**C7H9NO (±0.8 kJ/mol)**

| isomer | relative enthalpy (kJ/mol) |
| --- | --- |
| C#C[C@H](C=O)/C=C/CN | 0 |
| C#C[C@H](C=O)/C=C\CN | 7 |